Conformers, computed (isolated molecules, atoms numbered as in the SMILES, hydrogens last, ±0.004 eV):

Nc1ccc([C@@H](O)/C=C/CO)cc1:

conformer: shape, ΔE (eV)
1: H14-N1-C2-C3 157°; C4-C5-C6-O7 120°; C5-C6-O7-H19 -44°; C5-C6-C8-C9 -119°; C8-C9-C10-O11 120°, 0.000
2: H14-N1-C2-C3 -156°; C4-C5-C6-O7 133°; C5-C6-O7-H19 -53°; C5-C6-C8-C9 11°; C8-C9-C10-O11 118°, 0.012
3: H14-N1-C2-C3 -156°; C4-C5-C6-O7 117°; C5-C6-O7-H19 -43°; C5-C6-C8-C9 -120°; C8-C9-C10-O11 6°, 0.014
4: H14-N1-C2-C3 -156°; C4-C5-C6-O7 -23°; C5-C6-O7-H19 172°; C5-C6-C8-C9 121°; C8-C9-C10-O11 118°, 0.016
5: H14-N1-C2-C3 -155°; C4-C5-C6-O7 -13°; C5-C6-O7-H19 175°; C5-C6-C8-C9 118°; C8-C9-C10-O11 115°, 0.016

Nc1ccc([C@@H](O)/C=C\CO)cc1:

1: H14-N1-C2-C3 -157°; C4-C5-C6-O7 -71°; C5-C6-O7-H19 -48°; C5-C6-C8-C9 -111°; C8-C9-C10-O11 55°; hydrogen bond O11-H···O7 1.92 Å, 0.000
2: H14-N1-C2-C3 26°; C4-C5-C6-O7 -148°; C5-C6-O7-H19 66°; C5-C6-C8-C9 -68°; C8-C9-C10-O11 -3°; hydrogen bond O7-H···O11 1.93 Å, 0.001
3: H14-N1-C2-C3 27°; C4-C5-C6-O7 -57°; C5-C6-O7-H19 -46°; C5-C6-C8-C9 174°; C8-C9-C10-O11 -2°; hydrogen bond O11-H···O7 1.91 Å, 0.010
4: H14-N1-C2-C3 -25°; C4-C5-C6-O7 110°; C5-C6-O7-H19 -48°; C5-C6-C8-C9 58°; C8-C9-C10-O11 -102°, 0.024
5: H14-N1-C2-C3 157°; C4-C5-C6-O7 136°; C5-C6-O7-H19 -47°; C5-C6-C8-C9 107°; C8-C9-C10-O11 126°, 0.048

Clc1nnncc1/C=N/O/C=C/[C@@H]1CCCNCC1:

1: C6-C7-C8-N9 -4°; C8-N9-O10-C11 -179°; N9-O10-C11-C12 172°; C11-C12-C13-C14 123°, 0.000
2: C6-C7-C8-N9 6°; C8-N9-O10-C11 -179°; N9-O10-C11-C12 178°; C11-C12-C13-C14 10°, 0.002
3: C6-C7-C8-N9 12°; C8-N9-O10-C11 -172°; N9-O10-C11-C12 8°; C11-C12-C13-C14 9°, 0.037
4: C6-C7-C8-N9 -6°; C8-N9-O10-C11 178°; N9-O10-C11-C12 -179°; C11-C12-C13-C14 0°, 0.050
5: C6-C7-C8-N9 -3°; C8-N9-O10-C11 178°; N9-O10-C11-C12 -6°; C11-C12-C13-C14 -117°, 0.059

Clc1nnncc1/C=N\O/C=C/[C@@H]1CCCNCC1:

1: C6-C7-C8-N9 13°; C8-N9-O10-C11 179°; N9-O10-C11-C12 179°; C11-C12-C13-C14 -118°, 0.000
2: C6-C7-C8-N9 24°; C8-N9-O10-C11 178°; N9-O10-C11-C12 -173°; C11-C12-C13-C14 -118°, 0.017
3: C6-C7-C8-N9 -27°; C8-N9-O10-C11 -176°; N9-O10-C11-C12 171°; C11-C12-C13-C14 7°, 0.041
4: C6-C7-C8-N9 28°; C8-N9-O10-C11 177°; N9-O10-C11-C12 -175°; C11-C12-C13-C14 8°, 0.042
5: C6-C7-C8-N9 26°; C8-N9-O10-C11 175°; N9-O10-C11-C12 -3°; C11-C12-C13-C14 -119°, 0.056

Clc1nnncc1/C=N\O/C=C\[C@@H]1CCCNCC1:

1: C6-C7-C8-N9 -18°; C8-N9-O10-C11 -176°; N9-O10-C11-C12 -179°; C11-C12-C13-C14 -128°, 0.000
2: C6-C7-C8-N9 -54°; C8-N9-O10-C11 -168°; N9-O10-C11-C12 143°; C11-C12-C13-C14 87°, 0.034
3: C6-C7-C8-N9 29°; C8-N9-O10-C11 176°; N9-O10-C11-C12 -176°; C11-C12-C13-C14 -107°, 0.042
4: C6-C7-C8-N9 29°; C8-N9-O10-C11 175°; N9-O10-C11-C12 -179°; C11-C12-C13-C14 -143°, 0.065
5: C6-C7-C8-N9 36°; C8-N9-O10-C11 174°; N9-O10-C11-C12 -168°; C11-C12-C13-C14 135°, 0.107

C[Si](C)(C)c1ccc(NC(=O)ONc2nnsn2)cc1:

1: C1-Si2-C5-C6 114°; C7-C8-N9-C10 -5°; C8-N9-C10-O11 -2°; N9-C10-O12-N13 171°; C10-O12-N13-C14 -73°, 0.000
2: C1-Si2-C5-C6 71°; C7-C8-N9-C10 -174°; C8-N9-C10-O11 0°; N9-C10-O12-N13 -171°; C10-O12-N13-C14 72°, 0.002
3: C1-Si2-C5-C6 -127°; C7-C8-N9-C10 2°; C8-N9-C10-O11 0°; N9-C10-O12-N13 -172°; C10-O12-N13-C14 69°, 0.031
4: C1-Si2-C5-C6 9°; C7-C8-N9-C10 10°; C8-N9-C10-O11 1°; N9-C10-O12-N13 -170°; C10-O12-N13-C14 71°, 0.033
5: C1-Si2-C5-C6 28°; C7-C8-N9-C10 178°; C8-N9-C10-O11 0°; N9-C10-O12-N13 179°; C10-O12-N13-C14 -101°, 0.119